# Computed geometry (gas phase, Å, at the energy minimum)

36
C14H20S2
H -1.931 1.963 -0.180
C -0.548 0.326 -0.331
C 0.933 3.263 0.841
C 1.211 -1.446 -0.650
H -0.854 -0.145 0.611
H 1.348 3.444 -0.143
C 1.541 3.824 1.960
H -0.963 -4.481 -0.447
H -1.618 1.647 2.357
H 1.520 0.475 0.279
C -0.849 1.824 -0.230
H -1.423 -2.283 -0.652
C 0.936 0.050 -0.538
H -2.414 -0.128 -1.321
H 0.384 -5.623 -0.506
C 0.121 -4.569 -0.475
C -0.728 2.254 2.243
C -1.093 -1.809 -1.580
H 1.482 4.035 4.097
H -1.507 -3.601 -3.069
C -0.206 2.471 0.967
H 1.261 0.551 -1.457
C 1.013 3.599 3.226
H -0.547 2.636 4.345
C -0.126 2.811 3.365
H -1.069 0.169 -2.413
C -1.346 -0.306 -1.466
S 0.806 -3.848 -1.978
H 0.557 -4.129 0.419
H -0.506 2.316 -1.144
C 0.398 -2.090 -1.773
H 0.700 -1.658 -2.733
H 2.270 -1.633 -0.827
S -2.133 -2.423 -2.939
H 0.956 -1.926 0.299
H 2.423 4.437 1.843
SMILES: CS[C@@H]1CC[C@@H](Cc2ccccc2)C[C@H]1S

36
C14H20S2
H -0.934 -0.414 2.522
C -2.555 -0.257 -1.458
C -1.961 -1.168 0.819
C 1.729 1.182 1.330
H -0.657 1.145 -0.081
H 2.671 -0.751 1.508
C -1.244 -2.343 -2.730
C -1.295 -2.291 -1.342
S 2.093 1.336 -0.452
H 4.264 1.522 -1.362
H 0.264 1.734 2.760
C -0.767 1.073 1.005
H -0.737 -3.162 -3.219
C -0.783 -0.395 1.435
C 0.563 -1.053 1.141
H 0.715 -1.098 0.061
H 0.561 -2.082 1.509
H 4.163 2.406 0.173
S 0.334 3.613 1.404
C -1.942 -1.244 -0.684
H -1.959 -2.180 1.229
H 0.681 3.566 0.112
H 4.316 0.629 0.163
H 1.636 -0.313 2.861
C 0.381 1.820 1.675
H -1.810 -1.383 -4.567
H 2.517 1.734 1.845
H -0.827 -3.074 -0.759
H -2.891 -0.694 1.141
H -2.989 0.473 -3.426
H -1.712 1.555 1.262
H -3.076 0.555 -0.966
C -1.848 -1.345 -3.488
C 3.885 1.490 -0.344
C 1.720 -0.284 1.770
C -2.508 -0.303 -2.847
SMILES: CS[C@@H]1CC[C@H](Cc2ccccc2)C[C@@H]1S

26
C8H15NOS
O 3.314 -1.427 -1.237
H -0.187 -0.368 -2.333
H 2.450 -0.073 1.031
C 1.302 -0.182 -0.767
C 0.377 0.204 1.510
N 1.412 -1.933 0.934
H 1.418 -2.129 1.927
C 2.367 -0.790 -1.637
H -1.172 -1.251 1.181
C -1.014 -0.183 1.018
C -0.084 -0.598 -1.271
H -2.921 3.391 -0.422
H -2.752 2.249 0.917
H 0.507 1.284 1.422
H 2.239 -2.367 0.543
C 1.484 -0.488 0.720
C -2.766 2.346 -0.166
H 1.401 0.903 -0.910
C -1.193 0.087 -0.475
H -3.581 1.756 -0.582
H -2.158 -0.303 -0.806
H -1.774 0.346 1.594
S -1.195 1.859 -0.897
H -0.190 -1.677 -1.142
H 2.238 -0.612 -2.721
H 0.479 -0.046 2.569
SMILES: CS[C@@H]1CC[C@@H](N)[C@@H](C=O)C1

26
C8H15NOS
C 3.260 -0.228 1.300
H -3.043 1.736 -0.371
H -2.522 1.776 -1.913
C 1.069 -0.955 -0.210
H -2.166 -0.413 -0.772
H 1.580 -1.908 -0.060
C 0.410 -0.950 -1.588
H -0.183 1.356 0.693
H 0.476 -0.725 1.863
H 3.614 -1.249 1.169
H 2.649 -0.160 2.198
H 0.193 1.192 -1.816
H -1.371 0.688 2.770
S 2.362 0.323 -0.160
C -1.825 0.602 1.764
H 4.117 0.432 1.412
H 1.171 -1.042 -2.363
C -0.435 0.299 -1.813
C 0.011 -0.771 0.876
N -2.214 1.716 -0.951
H -0.637 -1.654 0.873
H -0.917 0.244 -2.792
C -0.841 0.481 0.636
C -1.500 0.461 -0.737
O -3.029 0.584 1.645
H -0.230 -1.834 -1.653
SMILES: CS[C@@H]1CC[C@H](N)[C@@H](C=O)C1

34
C13H19NS
H 0.906 2.728 0.436
H 1.732 -1.524 1.840
H -1.014 4.052 -0.269
H 0.583 0.331 1.097
H 0.518 -0.497 -1.823
H 2.101 2.906 -1.718
H -3.329 -2.877 -1.045
C -1.201 -1.363 1.785
C 2.525 -1.620 1.101
C -0.647 1.438 -0.255
H -3.662 -3.639 1.288
C -1.782 -1.486 -0.535
H -0.606 -0.935 2.584
C -0.996 -0.932 0.477
H 0.829 1.976 -2.498
H 3.108 -2.509 1.333
N -0.350 3.741 -0.968
H 0.300 4.503 -1.113
H 2.760 0.503 -1.923
S 1.856 -1.886 -0.549
C -2.734 -2.455 -0.247
H -1.219 1.277 -1.173
H 2.649 0.993 -0.242
C -2.155 -2.331 2.081
C 1.364 2.116 -1.555
C 0.358 2.551 -0.503
H 3.184 -0.755 1.139
H -2.295 -2.655 3.103
H -1.360 1.740 0.516
C 0.030 0.129 0.174
C 1.053 -0.294 -0.891
C -2.923 -2.883 1.064
H -1.647 -1.165 -1.560
C 2.062 0.823 -1.149
SMILES: CS[C@@H]1CC[C@@H](N)C[C@H]1c1ccccc1

34
C13H19NS
H 0.928 -2.460 2.373
H 2.393 -0.922 -1.770
C -1.939 0.387 0.850
H -4.613 -1.540 1.663
C -3.115 -0.011 1.481
C 1.185 -0.736 -0.018
H -1.468 -2.302 -1.141
C 1.517 1.705 -1.681
C -1.326 -0.436 -0.095
H -3.573 0.637 2.215
N 1.796 3.126 -1.865
H 2.840 1.529 -0.005
H 1.027 -1.815 0.032
C 0.225 1.416 -0.916
H 3.318 -0.897 -0.271
C 2.472 -0.445 -0.788
H -1.492 1.335 1.111
H -0.625 1.864 -1.436
H 0.297 1.893 0.066
C -0.011 -0.083 -0.745
C -1.928 -1.658 -0.401
S 1.368 -0.184 1.711
H 1.008 3.584 -2.308
H -0.578 -1.505 2.291
C 2.698 1.050 -0.980
H 1.430 1.266 -2.681
H -3.554 -3.007 -0.031
H -0.021 -0.532 -1.747
H 0.557 -1.274 3.634
H 3.605 1.231 -1.558
H 1.912 3.568 -0.960
C -3.699 -1.234 1.174
C 0.472 -1.492 2.572
C -3.103 -2.058 0.224
SMILES: CS[C@@H]1CC[C@H](N)C[C@@H]1c1ccccc1